Relaxed molecules: calculated positions (Å); atoms in no particular order

C1: at (-1.132, 1.556, -0.884)
C2: at (-1.851, 1.047, -2.113)
C3: at (2.199, -1.693, 0.938)
H4: at (0.874, -1.911, -0.729)
C5: at (1.101, 0.858, 1.218)
C6: at (2.083, 0.439, 2.098)
O7: at (4.115, -2.406, 2.710)
O8: at (-4.028, 0.705, -3.039)
H9: at (-3.238, 0.606, 0.013)
N10: at (-3.841, 0.615, -0.788)
H11: at (2.443, 1.072, 2.894)
N12: at (3.658, -1.284, 2.871)
H13: at (-1.659, 1.589, -3.036)
C14: at (2.616, -0.834, 1.941)
O15: at (4.005, -0.508, 3.749)
C16: at (-0.976, -0.246, -1.948)
H17: at (-1.548, -1.151, -1.743)
H18: at (-1.204, 2.489, -0.342)
C19: at (-3.340, 0.785, -2.040)
H20: at (-4.796, 0.320, -0.695)
H21: at (2.642, -2.673, 0.856)
C22: at (0.655, 0.017, 0.191)
H23: at (-0.289, -0.428, -2.772)
H24: at (0.677, 1.847, 1.321)
C25: at (-0.380, 0.446, -0.739)
C26: at (1.213, -1.257, 0.063)

Bonds of each atom but hydrogen, with their lengths:
C1: C2 1.512, H18 1.081, C25 1.349
C2: C1 1.512, H13 1.087, C16 1.570, C19 1.514
C3: C14 1.385, H21 1.079, C26 1.388
C5: C6 1.384, C22 1.400, H24 1.081
C6: C5 1.384, H11 1.079, C14 1.389
O7: N12 1.222
O8: C19 1.216
N10: H9 1.003, C19 1.359, H20 1.004
N12: O7 1.222, C14 1.467, O15 1.222
C14: C3 1.385, C6 1.389, N12 1.467
O15: N12 1.222
C16: C2 1.570, H17 1.090, H23 1.088, C25 1.515
C19: C2 1.514, O8 1.216, N10 1.359
C22: C5 1.400, C25 1.456, C26 1.397
C25: C1 1.349, C16 1.515, C22 1.456
C26: C3 1.388, H4 1.082, C22 1.397

Double bonds: C1=C25, O8=C19, N12=O15
Aromatic bonds: C3:C14, C3:C26, C5:C6, C5:C22, C6:C14, C22:C26

SMILES: NC(=O)[C@H]1C=C(c2ccc([N+](=O)[O-])cc2)C1

Atoms in the order of the SMILES: N10, C19, O8, C2, C1, C25, C22, C26, C3, C14, N12, O15, O7, C6, C5, C16


C1: at (-3.063, -1.687, 0.115)
H2: at (-2.321, 1.896, 1.302)
H3: at (3.215, 0.117, 0.955)
H4: at (-4.542, 0.914, 1.692)
C5: at (-2.526, 0.886, 0.967)
C6: at (-3.782, 0.335, 1.187)
C7: at (2.141, 1.191, -0.569)
H8: at (-1.047, -1.715, -0.609)
C9: at (-1.806, -1.139, -0.107)
H10: at (-0.177, 1.857, 0.459)
H11: at (1.945, -1.099, -1.072)
N12: at (3.721, -0.647, -0.913)
H13: at (1.993, 2.132, -0.044)
C14: at (0.905, 0.348, -0.425)
H15: at (4.414, -1.244, -0.481)
O16: at (0.998, -0.918, -0.906)
H17: at (-5.033, -1.394, 0.927)
H18: at (4.113, -0.326, -1.789)
H19: at (4.217, 1.221, 0.014)
C20: at (-4.057, -0.959, 0.760)
C21: at (-1.514, 0.167, 0.317)
H22: at (2.295, 1.429, -1.628)
C23: at (3.399, 0.500, -0.048)
C24: at (-0.226, 0.830, 0.122)
H25: at (-3.266, -2.694, -0.223)

Bonds of each atom but hydrogen, with their lengths:
C1: C9 1.389, C20 1.391, H25 1.081
C5: H2 1.084, C6 1.389, C21 1.401
C6: H4 1.081, C5 1.389, C20 1.390
C7: H13 1.088, C14 1.503, H22 1.096, C23 1.527
C9: C1 1.389, H8 1.077, C21 1.404
N12: H15 1.012, H18 1.012, C23 1.472
C14: C7 1.503, O16 1.357, C24 1.346
O16: H11 0.978, C14 1.357
C20: C1 1.391, C6 1.390, H17 1.082
C21: C5 1.401, C9 1.404, C24 1.462
C23: H3 1.089, C7 1.527, N12 1.472, H19 1.092
C24: H10 1.082, C14 1.346, C21 1.462

Double bond: C14=C24
Aromatic bonds: C1:C9, C1:C20, C5:C6, C5:C21, C6:C20, C9:C21

SMILES: NCC/C(O)=C/c1ccccc1

Atoms in the order of the SMILES: N12, C23, C7, C14, O16, C24, C21, C9, C1, C20, C6, C5


C1: at (0.558, -0.036, -1.405)
C2: at (1.693, 2.300, -1.159)
H3: at (-2.374, -1.886, 3.213)
H4: at (-0.857, -3.488, 0.410)
H5: at (-1.702, -0.285, 2.891)
H6: at (-0.291, 1.739, -0.410)
O7: at (2.866, 1.024, 0.571)
H8: at (2.382, 1.932, -1.922)
H9: at (-1.177, 0.805, -2.504)
C10: at (-2.154, -1.162, 2.431)
H11: at (-0.350, 0.100, 1.139)
H12: at (-2.456, -2.784, 0.109)
H13: at (2.131, 0.410, 0.499)
H14: at (0.429, 1.078, -3.331)
H15: at (3.275, 2.948, 0.157)
C16: at (-1.690, -2.966, 0.875)
H17: at (-2.112, -3.605, 1.647)
C18: at (-0.589, -0.837, 0.649)
N19: at (-1.224, -1.742, 1.483)
C20: at (-0.103, 0.870, -2.414)
H21: at (1.432, 3.329, -1.421)
H22: at (-0.476, -1.952, -1.137)
H23: at (1.720, 2.709, 0.952)
C24: at (-0.231, -1.025, -0.632)
C25: at (0.453, 1.445, -1.141)
H26: at (1.548, -0.366, -1.701)
C27: at (2.396, 2.307, 0.189)
H28: at (-3.098, -0.860, 1.961)

Bonds of each atom but hydrogen, with their lengths:
C1: C20 1.509, C24 1.483, C25 1.508, H26 1.085
C2: H8 1.092, H21 1.093, C25 1.506, C27 1.520
O7: H13 0.960, C27 1.419
C10: H3 1.088, H5 1.089, N19 1.449, H28 1.097
C16: H4 1.087, H12 1.098, H17 1.087, N19 1.444
C18: H11 1.084, N19 1.385, C24 1.343
N19: C10 1.449, C16 1.444, C18 1.385
C20: C1 1.509, H9 1.080, H14 1.080, C25 1.503
C24: C1 1.483, C18 1.343, H22 1.084
C25: C1 1.508, C2 1.506, H6 1.084, C20 1.503
C27: C2 1.520, O7 1.419, H15 1.088, H23 1.096

Double bond: C18=C24

SMILES: CN(C)/C=C/[C@H]1C[C@@H]1CCO

Atoms in the order of the SMILES: C10, N19, C16, C18, C24, C1, C20, C25, C2, C27, O7


C1: at (2.148, 0.507, 2.707)
H2: at (1.538, 1.163, 3.323)
H3: at (2.763, -0.134, 3.328)
C4: at (-1.662, 0.714, -1.702)
H5: at (0.721, -1.770, -0.235)
O6: at (0.457, 0.416, 1.077)
H7: at (2.777, 1.134, 2.078)
O8: at (1.278, -1.544, 1.798)
H9: at (-2.338, 1.500, -2.017)
O10: at (0.264, -1.072, -0.717)
F11: at (-1.971, 0.147, -3.949)
C12: at (-1.207, -0.164, -2.828)
C13: at (-1.341, 0.647, -0.410)
C14: at (-0.439, -0.350, 0.230)
C15: at (1.269, -0.336, 1.838)
H16: at (-1.762, 1.370, 0.274)
H17: at (-0.986, -1.017, 0.901)
H18: at (-0.164, 0.011, -3.081)
H19: at (-1.345, -1.220, -2.615)

Bonds of each atom but hydrogen, with their lengths:
C1: H2 1.087, H3 1.084, H7 1.088, C15 1.496
C4: H9 1.084, C12 1.499, C13 1.333
O6: C14 1.452, C15 1.343
O8: C15 1.209
O10: H5 0.964, C14 1.383
F11: C12 1.392
C12: C4 1.499, F11 1.392, H18 1.087, H19 1.086
C13: C4 1.333, C14 1.489, H16 1.081
C14: O6 1.452, O10 1.383, C13 1.489, H17 1.093
C15: C1 1.496, O6 1.343, O8 1.209

Double bonds: C4=C13, O8=C15

SMILES: CC(=O)O[C@H](O)/C=C\CF

Atoms in the order of the SMILES: C1, C15, O8, O6, C14, O10, C13, C4, C12, F11